Geometry (calculated, gas phase, Å, at the energy minimum)

28
C12H10N4O2
H 4.4375 0.8940 4.2841
H -0.5668 2.5236 -0.4423
H -4.2010 -0.6041 -4.4831
H 3.0130 1.9714 2.5045
H -2.5550 -0.4448 -5.1286
C -0.5963 0.3797 -0.6285
C 1.5643 -1.0585 2.7636
C 0.9658 0.8956 1.2324
C -1.8783 -0.4501 -2.2735
C -2.6145 -1.4017 -3.1639
H 0.4084 -0.9427 0.5183
N -1.0654 -0.7045 -1.2732
H 0.7358 -1.6527 2.3959
C 3.3085 -0.9320 4.2206
N 0.2635 0.0485 0.4260
C 2.8372 0.9618 2.8467
C 3.6127 0.3676 3.8273
C 1.7937 0.2302 2.2854
O 0.9445 2.1078 1.1184
C -2.2258 0.8550 -2.6286
O -3.0797 0.9110 -3.6720
N -1.7944 1.9235 -2.0100
C -3.1623 -0.4278 -4.2247
H -3.4135 -1.8969 -2.6117
H 3.8968 -1.4258 4.9829
H -1.9719 -2.1653 -3.5946
N 2.2997 -1.6417 3.7120
C -0.9566 1.6790 -0.9834
SMILES: O=C(Nc1cnc2c(n1)CCO2)c1cccnc1

20
C9H9FO
C -2.2094 -0.2407 1.1320
C -1.4822 -1.8715 -0.5014
H 0.5084 2.1028 -1.0147
H -1.6260 -2.8324 -0.9721
F -3.3451 -2.2785 0.8686
C 2.1574 0.6403 -1.1430
H -1.0525 1.5575 1.2205
C -2.3431 -1.4629 0.4991
H 0.2338 -1.3291 -1.6578
H -2.9054 0.0418 1.9075
O 2.1919 0.2735 1.2784
C -0.2720 0.2162 -0.2621
C -1.1680 0.5932 0.7418
C 2.0654 1.1944 0.2390
H 2.6641 1.2120 -1.9049
C -0.4455 -1.0226 -0.8753
H 1.4053 0.3267 1.8275
H 2.2911 -0.4300 -1.1912
C 0.8316 1.1438 -0.6307
H 2.5000 2.1655 0.4385
SMILES: O[C@H]1C[C@H]1c1ccc(F)cc1

22
C7H12NOP
C 1.6068 1.0377 -0.9563
H -1.3341 -2.3487 0.6283
C 0.5063 0.7998 0.0292
C 1.1249 0.8609 -2.3967
H -2.3197 0.0578 0.4343
H -1.9132 -2.6525 2.2838
H -3.0574 -0.0120 2.0493
H -0.3447 1.4690 -0.0530
N 0.3016 -1.5891 -2.8017
O 2.0847 2.3754 -0.9094
H -2.0776 1.3786 1.6024
H 1.9394 1.0966 -3.0798
C 0.5374 -0.1787 0.9389
H 0.3104 1.5586 -2.5911
P -0.7145 -0.5502 2.1920
C -2.1773 0.3001 1.4881
C -1.0823 -2.2792 1.6864
H 1.4198 -0.8144 0.9761
C 0.6626 -0.5029 -2.6409
H 2.4206 0.3305 -0.7680
H 2.3222 2.5704 -0.0004
H -0.2159 -2.9076 1.8885
SMILES: CP(C)/C=C/[C@H](O)CC#N

22
C7H12NOP
H -1.4811 1.9216 0.7205
C 0.8405 -1.0338 0.5748
H 2.9750 0.1743 1.7555
H 1.1645 -1.7184 1.3539
H -2.8018 1.9094 -0.4559
H -2.7623 0.6924 0.8355
H -1.1646 -1.5150 0.8596
H 2.6405 -1.8026 -1.0723
O 3.0052 -1.1481 -0.4729
H 3.4648 1.1715 0.3867
C 1.9508 -0.2764 -0.0857
C 1.6742 1.7478 1.2996
H 1.5651 0.2751 -0.9457
P -1.1612 0.2089 -0.9670
C -2.1500 1.2799 0.1498
H -3.0874 -1.3092 -0.7547
N 0.9078 2.5554 1.6101
H -3.1602 -0.3256 -2.2290
C 2.6105 0.7094 0.8788
H -2.0699 -1.7094 -2.1546
C -0.4608 -0.9132 0.2879
C -2.4996 -0.8939 -1.5749
SMILES: CP(C)/C=C\[C@H](O)CC#N